Relaxed molecules: calculated positions (Å); atoms in the order of the SMILES, hydrogens last

**ClC[C@H](Oc1ccccc1)c1ccccc1**

Bonds of each atom but hydrogen, with their lengths:
Cl1: C2 1.77
C2: Cl1 1.77, C3 1.51, H17 1.09, H18 1.09
C3: C2 1.51, O4 1.42, C11 1.51, H19 1.09
O4: C3 1.42, C5 1.36
C5: O4 1.36, C6 1.40, C10 1.40
C6: C5 1.40, C7 1.39, H20 1.08
C7: C6 1.39, C8 1.39, H21 1.08
C8: C7 1.39, C9 1.39, H22 1.08
C9: C8 1.39, C10 1.39, H23 1.08
C10: C5 1.40, C9 1.39, H24 1.08
C11: C3 1.51, C12 1.39, C16 1.39
C12: C11 1.39, C13 1.40, H25 1.08
C13: C12 1.40, C14 1.39, H26 1.08
C14: C13 1.39, C15 1.39, H27 1.08
C15: C14 1.39, C16 1.39, H28 1.09
C16: C11 1.39, C15 1.39, H29 1.08

Aromatic bonds: C5:C6, C5:C10, C6:C7, C7:C8, C8:C9, C9:C10, C11:C12, C11:C16, C12:C13, C13:C14, C14:C15, C15:C16

Angles: Cl1–C2–C3 112°, C2–C3–O4 106°, C2–C3–C11 109°, O4–C3–C11 113°, C3–O4–C5 118°, O4–C5–C6 125°, O4–C5–C10 115°, C6–C5–C10 120°, C5–C6–C7 119°, C6–C7–C8 121°, C7–C8–C9 119°, C8–C9–C10 120°, C5–C10–C9 120°, C3–C11–C12 119°, C3–C11–C16 121°, C12–C11–C16 120°, C11–C12–C13 120°, C12–C13–C14 120°, C13–C14–C15 120°, C14–C15–C16 120°, C11–C16–C15 120°

29
ClC[C@H](Oc1ccccc1)c1ccccc1
Cl -3.44 -1.51 1.78
C -1.76 -1.92 1.38
C -0.97 -0.71 0.93
O -1.54 -0.32 -0.31
C -1.24 0.92 -0.79
C -0.31 1.79 -0.22
C -0.09 3.03 -0.81
C -0.77 3.41 -1.96
C -1.69 2.53 -2.53
C -1.93 1.29 -1.95
C 0.49 -1.08 0.81
C 1.31 -0.98 1.93
C 2.65 -1.36 1.85
C 3.17 -1.83 0.65
C 2.35 -1.92 -0.47
C 1.01 -1.55 -0.39
H -1.30 -2.35 2.27
H -1.78 -2.66 0.58
H -1.10 0.09 1.66
H 0.25 1.51 0.66
H 0.63 3.70 -0.37
H -0.59 4.37 -2.41
H -2.23 2.81 -3.42
H -2.64 0.60 -2.37
H 0.91 -0.60 2.86
H 3.28 -1.27 2.72
H 4.21 -2.11 0.58
H 2.75 -2.29 -1.41
H 0.37 -1.61 -1.26

**C#CC[C@H](C=C)S/C=C\CC(C)=O**

Bonds of each atom but hydrogen, with their lengths:
C1: C2 1.20, H14 1.07
C2: C1 1.20, C3 1.46
C3: C2 1.46, C4 1.54, H15 1.09, H16 1.09
C4: C3 1.54, C5 1.49, S7 1.82, H17 1.09
C5: C4 1.49, C6 1.33, H18 1.09
C6: C5 1.33, H19 1.09, H20 1.07
S7: C4 1.82, C8 1.75
C8: S7 1.75, C9 1.34, H21 1.08
C9: C8 1.34, C10 1.50, H22 1.09
C10: C9 1.50, C11 1.52, H23 1.10, H24 1.08
C11: C10 1.52, C12 1.50, O13 1.21
C12: C11 1.50, H25 1.09, H26 1.10, H27 1.10
O13: C11 1.21

Double bonds: C5=C6, C8=C9, C11=O13
Triple bond: C1#C2

Angles: C1–C2–C3 178°, C2–C3–C4 112°, C3–C4–C5 112°, C3–C4–S7 106°, C5–C4–S7 111°, C4–C5–C6 124°, C4–S7–C8 100°, S7–C8–C9 124°, C8–C9–C10 125°, C9–C10–C11 110°, C10–C11–C12 117°, C10–C11–O13 121°, C12–C11–O13 122°

27
C#CC[C@H](C=C)S/C=C\CC(C)=O
C -2.21 -0.37 -4.70
C -1.97 -0.63 -3.55
C -1.67 -0.90 -2.15
C -0.56 0.02 -1.61
C 0.74 -0.21 -2.30
C 1.45 0.76 -2.88
S -0.44 -0.35 0.17
C 0.75 0.83 0.66
C 0.84 1.34 1.90
C -0.07 1.01 3.04
C 0.60 0.01 3.96
C 0.57 -1.43 3.53
O 1.14 0.36 4.98
H -2.43 -0.15 -5.72
H -1.35 -1.94 -2.04
H -2.57 -0.78 -1.55
H -0.87 1.06 -1.72
H 1.11 -1.23 -2.29
H 1.09 1.79 -2.89
H 2.39 0.56 -3.36
H 1.47 1.11 -0.10
H 1.66 2.02 2.11
H -1.01 0.59 2.66
H -0.28 1.90 3.62
H 1.17 -2.04 4.20
H -0.47 -1.79 3.53
H 0.93 -1.53 2.50

**C=C[C@H](S/C=C\C#CC)c1ccc(N)cc1**

Bonds of each atom but hydrogen, with their lengths:
C1: C2 1.33, H17 1.08, H18 1.08
C2: C1 1.33, C3 1.50, H19 1.09
C3: C2 1.50, S4 1.84, C10 1.51, H20 1.09
S4: C3 1.84, C5 1.74
C5: S4 1.74, C6 1.34, H21 1.08
C6: C5 1.34, C7 1.42, H22 1.08
C7: C6 1.42, C8 1.21
C8: C7 1.21, C9 1.46
C9: C8 1.46, H23 1.09, H24 1.09, H25 1.09
C10: C3 1.51, C11 1.39, C16 1.39
C11: C10 1.39, C12 1.39, H26 1.09
C12: C11 1.39, C13 1.40, H27 1.08
C13: C12 1.40, N14 1.40, C15 1.39
N14: C13 1.40, H28 1.01, H29 1.01
C15: C13 1.39, C16 1.39, H30 1.09
C16: C10 1.39, C15 1.39, H31 1.09

Double bonds: C1=C2, C5=C6
Triple bond: C7#C8
Aromatic bonds: C10:C11, C10:C16, C11:C12, C12:C13, C13:C15, C15:C16

Angles: C1–C2–C3 124°, C2–C3–S4 111°, C2–C3–C10 113°, S4–C3–C10 107°, C3–S4–C5 100°, S4–C5–C6 123°, C5–C6–C7 123°, C6–C7–C8 179°, C7–C8–C9 179°, C3–C10–C11 121°, C3–C10–C16 120°, C11–C10–C16 119°, C10–C11–C12 121°, C11–C12–C13 121°, C12–C13–N14 121°, C12–C13–C15 119°, N14–C13–C15 121°, C13–C15–C16 120°, C10–C16–C15 121°

31
C=C[C@H](S/C=C\C#CC)c1ccc(N)cc1
C -3.68 -0.38 -0.01
C -2.42 -0.56 -0.40
C -1.23 -0.19 0.43
S -0.23 1.12 -0.38
C -1.42 2.38 -0.52
C -1.13 3.63 -0.92
C 0.19 4.04 -1.26
C 1.32 4.36 -1.55
C 2.69 4.74 -1.88
C -0.30 -1.36 0.67
C 0.32 -2.02 -0.39
C 1.16 -3.10 -0.16
C 1.41 -3.54 1.14
N 2.21 -4.66 1.37
C 0.79 -2.88 2.20
C -0.05 -1.80 1.96
H -3.90 0.05 0.96
H -4.51 -0.67 -0.63
H -2.21 -1.00 -1.37
H -1.57 0.20 1.39
H -2.44 2.11 -0.29
H -1.93 4.35 -1.00
H 3.01 5.60 -1.29
H 2.77 5.00 -2.94
H 3.37 3.91 -1.68
H 0.15 -1.69 -1.41
H 1.63 -3.61 -0.99
H 2.89 -4.84 0.65
H 2.63 -4.69 2.29
H 0.98 -3.21 3.22
H -0.51 -1.29 2.80

**C=CO[C@H](/C=C/C)C(=O)O**

Bonds of each atom but hydrogen, with their lengths:
C1: C2 1.34, H11 1.08, H12 1.07
C2: C1 1.34, O3 1.36, H13 1.08
O3: C2 1.36, C4 1.41
C4: O3 1.41, C5 1.50, C8 1.53, H14 1.09
C5: C4 1.50, C6 1.33, H15 1.09
C6: C5 1.33, C7 1.49, H16 1.09
C7: C6 1.49, H17 1.09, H18 1.08, H19 1.09
C8: C4 1.53, O9 1.20, O10 1.34
O9: C8 1.20
O10: C8 1.34, H20 0.96

Double bonds: C1=C2, C5=C6, C8=O9

Angles: C1–C2–O3 127°, C2–O3–C4 116°, O3–C4–C5 108°, O3–C4–C8 112°, C5–C4–C8 109°, C4–C5–C6 123°, C5–C6–C7 124°, C4–C8–O9 124°, C4–C8–O10 112°, O9–C8–O10 124°

20
C=CO[C@H](/C=C/C)C(=O)O
C 0.51 -2.51 1.89
C -0.61 -2.34 1.18
O -0.91 -1.31 0.34
C 0.07 -0.31 0.20
C -0.52 0.81 -0.60
C -0.48 2.08 -0.21
C -1.04 3.22 -0.99
C 1.32 -0.82 -0.51
O 2.44 -0.50 -0.22
O 1.02 -1.63 -1.54
H 0.58 -3.39 2.51
H 1.34 -1.83 1.87
H -1.43 -3.04 1.21
H 0.40 0.05 1.18
H -0.98 0.52 -1.54
H -0.02 2.31 0.75
H -0.26 3.94 -1.22
H -1.48 2.88 -1.92
H -1.80 3.75 -0.41
H 1.86 -1.88 -1.94

**O=C(/C=C(\O)C(F)(F)F)Cc1ccc(F)cc1**

Bonds of each atom but hydrogen, with their lengths:
O1: C2 1.24
C2: O1 1.24, C3 1.46, C10 1.50
C3: C2 1.46, C4 1.36, H18 1.07
C4: C3 1.36, O5 1.32, C6 1.52
O5: C4 1.32, H19 0.99
C6: C4 1.52, F7 1.34, F8 1.33, F9 1.33
F7: C6 1.34
F8: C6 1.33
F9: C6 1.33
C10: C2 1.50, C11 1.52, H20 1.09, H21 1.09
C11: C10 1.52, C12 1.39, C17 1.39
C12: C11 1.39, C13 1.40, H22 1.08
C13: C12 1.40, C14 1.38, H23 1.08
C14: C13 1.38, F15 1.35, C16 1.38
F15: C14 1.35
C16: C14 1.38, C17 1.39, H24 1.08
C17: C11 1.39, C16 1.39, H25 1.09

Double bonds: O1=C2, C3=C4
Aromatic bonds: C11:C12, C11:C17, C12:C13, C13:C14, C14:C16, C16:C17

Angles: O1–C2–C3 122°, O1–C2–C10 120°, C3–C2–C10 118°, C2–C3–C4 119°, C3–C4–O5 126°, C3–C4–C6 122°, O5–C4–C6 112°, C4–C6–F7 111°, C4–C6–F8 111°, C4–C6–F9 111°, F7–C6–F8 108°, F7–C6–F9 108°, F8–C6–F9 108°, C2–C10–C11 111°, C10–C11–C12 120°, C10–C11–C17 121°, C12–C11–C17 119°, C11–C12–C13 121°, C12–C13–C14 118°, C13–C14–F15 118°, C13–C14–C16 123°, F15–C14–C16 119°, C14–C16–C17 118°, C11–C17–C16 121°

25
O=C(/C=C(\O)C(F)(F)F)Cc1ccc(F)cc1
O 1.10 -2.44 0.64
C 0.61 -1.33 0.88
C -0.83 -1.12 0.89
C -1.65 -2.17 0.64
O -1.26 -3.40 0.37
C -3.16 -2.04 0.65
F -3.53 -0.78 0.90
F -3.67 -2.40 -0.52
F -3.69 -2.82 1.59
C 1.50 -0.15 1.16
C 1.33 0.91 0.09
C 1.70 0.63 -1.22
C 1.53 1.58 -2.23
C 0.98 2.80 -1.89
F 0.81 3.72 -2.86
C 0.60 3.11 -0.60
C 0.78 2.15 0.39
H -1.24 -0.15 1.09
H -0.27 -3.38 0.40
H 1.24 0.27 2.13
H 2.53 -0.51 1.20
H 2.12 -0.33 -1.47
H 1.81 1.38 -3.25
H 0.18 4.08 -0.38
H 0.48 2.38 1.41

**O[C@H](/C=C\S)c1ccc(Cl)cc1**

Bonds of each atom but hydrogen, with their lengths:
O1: C2 1.42, H13 0.96
C2: O1 1.42, C3 1.50, C6 1.51, H14 1.10
C3: C2 1.50, C4 1.34, H15 1.08
C4: C3 1.34, S5 1.77, H16 1.07
S5: C4 1.77, H17 1.34
C6: C2 1.51, C7 1.39, C12 1.39
C7: C6 1.39, C8 1.39, H18 1.08
C8: C7 1.39, C9 1.40, H19 1.08
C9: C8 1.40, Cl10 1.73, C11 1.39
Cl10: C9 1.73
C11: C9 1.39, C12 1.40, H20 1.07
C12: C6 1.39, C11 1.40, H21 1.08

Double bond: C3=C4
Aromatic bonds: C6:C7, C6:C12, C7:C8, C8:C9, C9:C11, C11:C12

Angles: O1–C2–C3 111°, O1–C2–C6 108°, C3–C2–C6 111°, C2–C3–C4 126°, C3–C4–S5 123°, C2–C6–C7 119°, C2–C6–C12 122°, C7–C6–C12 119°, C6–C7–C8 121°, C7–C8–C9 119°, C8–C9–Cl10 119°, C8–C9–C11 121°, Cl10–C9–C11 120°, C9–C11–C12 119°, C6–C12–C11 121°

21
O[C@H](/C=C\S)c1ccc(Cl)cc1
O -0.29 1.93 1.56
C 0.07 0.60 1.20
C 1.56 0.45 1.16
C 2.26 -0.51 1.77
S 1.51 -1.83 2.68
C -0.54 0.29 -0.15
C -0.46 -1.01 -0.64
C -0.99 -1.34 -1.88
C -1.60 -0.34 -2.64
Cl -2.27 -0.74 -4.18
C -1.69 0.96 -2.17
C -1.15 1.27 -0.92
H 0.16 2.13 2.38
H -0.34 -0.11 1.93
H 2.10 1.19 0.58
H 3.33 -0.55 1.69
H 2.64 -2.24 3.27
H 0.02 -1.78 -0.05
H -0.94 -2.35 -2.26
H -2.17 1.71 -2.77
H -1.22 2.28 -0.54

**C=C[C@H](CCO)O/C=C/CC(C)=O**

Bonds of each atom but hydrogen, with their lengths:
C1: C2 1.33, H14 1.07, H15 1.08
C2: C1 1.33, C3 1.49, H16 1.08
C3: C2 1.49, C4 1.53, O7 1.43, H17 1.09
C4: C3 1.53, C5 1.52, H18 1.10, H19 1.09
C5: C4 1.52, O6 1.42, H20 1.09, H21 1.09
O6: C5 1.42, H22 0.97
O7: C3 1.43, C8 1.36
C8: O7 1.36, C9 1.33, H23 1.09
C9: C8 1.33, C10 1.49, H24 1.08
C10: C9 1.49, C11 1.53, H25 1.09, H26 1.09
C11: C10 1.53, C12 1.50, O13 1.21
C12: C11 1.50, H27 1.10, H28 1.09, H29 1.08
O13: C11 1.21

Double bonds: C1=C2, C8=C9, C11=O13

Angles: C1–C2–C3 124°, C2–C3–C4 112°, C2–C3–O7 108°, C4–C3–O7 109°, C3–C4–C5 113°, C4–C5–O6 109°, C3–O7–C8 115°, O7–C8–C9 123°, C8–C9–C10 122°, C9–C10–C11 114°, C10–C11–C12 116°, C10–C11–O13 122°, C12–C11–O13 121°

29
C=C[C@H](CCO)O/C=C/CC(C)=O
C -4.39 -0.01 1.15
C -3.32 0.78 1.16
C -1.92 0.28 1.02
C -1.13 0.42 2.32
C 0.35 0.14 2.15
O 0.52 -1.15 1.59
O -1.28 1.06 0.00
C -0.48 0.35 -0.84
C 0.61 0.86 -1.40
C 1.48 0.05 -2.30
C 2.67 -0.59 -1.59
C 3.85 -0.94 -2.45
O 2.67 -0.82 -0.40
H -4.30 -1.07 1.01
H -5.38 0.39 1.28
H -3.42 1.85 1.30
H -1.92 -0.77 0.72
H -1.56 -0.28 3.05
H -1.26 1.43 2.72
H 0.85 0.20 3.12
H 0.79 0.90 1.50
H 1.26 -1.10 0.97
H -0.80 -0.67 -1.03
H 0.92 1.86 -1.14
H 0.93 -0.79 -2.73
H 1.85 0.63 -3.14
H 4.34 -0.01 -2.77
H 3.52 -1.45 -3.36
H 4.55 -1.55 -1.90